Geometry and vibrations (calculated, gas phase, Å, at the energy minimum)

O=C(O)CC(=O)SCCl, C4H5ClO3S:

14
C4H5ClO3S
C 0.1418 -0.4235 -0.3927
S 1.2231 0.9766 -0.5604
O -1.8344 0.5988 1.2839
O -1.2897 -0.7794 2.9692
C 1.0512 1.2369 -2.3202
H -0.1307 -1.9944 1.0150
Cl 2.2469 0.3393 -3.2837
C -1.1352 -0.2640 1.7361
H 0.9363 -0.7155 1.6013
C 0.0293 -0.9176 1.0315
O -0.4496 -0.9277 -1.3091
H 1.1888 2.2932 -2.5185
H -2.0420 -0.3209 3.3656
H 0.0641 0.8982 -2.6180

Harmonic vibrations (cm^-1): 28, 42, 46, 54, 156, 242, 253, 341, 395, 502, 518, 550, 628, 659, 701, 750, 774, 854, 892, 964, 1088, 1161, 1193, 1231, 1268, 1307, 1401, 1430, 1455, 1766, 1828, 3074, 3106, 3132, 3186, 3765
Zero-point energy: 244 kJ/mol
Entropy at 298.15 K (vibrations below 60 cm^-1 counted as 60): 426.0 J/(mol K)
Rotational constants (GHz): 3.533, 0.494, 0.482

O=C(O)CCC(=O)SCc1ccco1, C9H10O4S:

24
C9H10O4S
C 1.7326 1.7444 0.6034
C -0.2461 -1.3323 -0.0932
H -1.2605 -2.2870 -2.4216
H -2.1514 0.6533 -3.8558
H -2.3324 -1.2106 0.2427
C 1.8172 0.7611 1.5347
C -2.0043 -1.7803 -1.8111
C 1.6350 2.6366 2.6417
H 2.5113 -1.1117 2.2580
H 1.5281 3.9669 0.9298
C -1.6521 -1.8353 -0.3378
H 1.7325 1.5984 -0.4619
O -2.0160 -0.2757 -3.6311
H 2.3355 -1.0069 0.4916
C 1.9092 -0.7104 1.4459
O 0.4443 -0.8487 -0.9580
O -2.3883 0.5880 -1.5981
H -2.9622 -2.2719 -1.9878
H 1.5800 3.2053 3.5510
H -1.7320 -2.8519 0.0480
S 0.2914 -1.5320 1.5834
C 1.6160 2.9728 1.3300
C -2.1454 -0.3622 -2.2939
O 1.7578 1.2901 2.7901

Harmonic vibrations (cm^-1): 15, 31, 43, 45, 64, 100, 129, 173, 236, 244, 310, 337, 365, 477, 494, 512, 533, 610, 624, 629, 665, 719, 733, 743, 752, 820, 832, 855, 884, 901, 954, 965, 978, 1017, 1030, 1082, 1102, 1162, 1164, 1191, 1217, 1244, 1261, 1280, 1302, 1325, 1383, 1426, 1435, 1442, 1452, 1465, 1544, 1640, 1739, 1821, 3061, 3068, 3088, 3108, 3131, 3154, 3260, 3273, 3292, 3772
Zero-point energy: 477 kJ/mol
Entropy at 298.15 K (vibrations below 60 cm^-1 counted as 60): 501.4 J/(mol K)
Rotational constants (GHz): 1.040, 0.344, 0.286

O=C(O)CCSC(=O)CC(=O)O, C6H8O5S:

20
C6H8O5S
H 4.0663 -0.8606 -0.0957
O 3.0158 1.0363 -0.7777
C 1.3178 -0.4401 -1.6414
H 0.7886 -1.1951 -1.0619
O -0.6890 -1.1383 2.1047
H 1.5906 -0.9077 -2.5906
C -1.6234 -0.4033 2.2653
H -1.8273 -0.8565 4.0641
C 2.5976 -0.0805 -0.9387
H 1.0183 1.5803 -2.3470
C -1.5282 0.3052 -0.1087
O -1.8257 -0.5662 -0.8888
C 0.4469 0.7759 -1.8907
H -2.1947 1.5180 1.5631
O 3.2581 -1.1754 -0.5198
H -0.3985 0.5179 -2.5228
O -2.2670 -0.2654 3.4396
S -0.2205 1.4595 -0.3596
H -3.2860 0.2093 1.0932
C -2.2398 0.4866 1.2134

Harmonic vibrations (cm^-1): 24, 36, 42, 56, 67, 89, 162, 175, 271, 301, 341, 394, 492, 510, 518, 524, 555, 618, 632, 655, 660, 706, 759, 800, 891, 930, 956, 975, 1065, 1094, 1158, 1164, 1203, 1231, 1249, 1307, 1318, 1332, 1400, 1433, 1446, 1454, 1466, 1742, 1815, 1825, 3052, 3072, 3090, 3115, 3130, 3155, 3769, 3772
Zero-point energy: 383 kJ/mol
Entropy at 298.15 K (vibrations below 60 cm^-1 counted as 60): 483.0 J/(mol K)
Rotational constants (GHz): 1.271, 0.463, 0.402

O=C(O)CCSC(=O)CC1CC1, C8H12O3S:

24
C8H12O3S
H 1.1220 -0.3415 2.9094
H -2.4417 -2.0066 0.5627
H -2.8011 0.2788 -0.4422
C 1.7293 -0.2306 2.0147
C -2.5778 -0.8610 -2.3235
O -1.0889 -0.1297 1.8751
H -1.1063 -2.2844 -0.5683
C 2.7700 1.4424 0.4706
H 2.1515 1.8357 2.4380
C -2.1939 -0.4722 -0.9267
H 0.8217 1.6081 1.3225
S 0.9963 -1.2718 0.7364
H -2.4241 -1.8902 -2.6129
H -3.4442 -0.3901 -2.7610
O 2.5553 2.6169 -0.1537
C -1.6393 -1.5231 0.0039
C -1.3545 -0.0165 -2.0857
O 3.6553 0.6909 0.1558
H 3.2368 2.6904 -0.8341
H -1.3929 1.0248 -2.3641
C 1.8017 1.2264 1.6005
H -0.3897 -0.4864 -2.2112
C -0.7093 -0.8766 1.0039
H 2.7238 -0.6338 2.1900

Harmonic vibrations (cm^-1): 21, 33, 48, 58, 84, 89, 157, 175, 278, 301, 332, 344, 391, 485, 512, 525, 590, 620, 662, 706, 736, 777, 798, 815, 845, 910, 932, 951, 970, 1006, 1053, 1054, 1067, 1080, 1142, 1155, 1174, 1202, 1204, 1225, 1247, 1266, 1317, 1319, 1330, 1416, 1428, 1445, 1470, 1472, 1479, 1519, 1736, 1816, 3045, 3049, 3088, 3101, 3124, 3143, 3148, 3152, 3180, 3231, 3244, 3767
Zero-point energy: 509 kJ/mol
Entropy at 298.15 K (vibrations below 60 cm^-1 counted as 60): 484.5 J/(mol K)
Rotational constants (GHz): 1.202, 0.471, 0.401

O=C(O)CCSC(=O)CCl, C5H7ClO3S:

17
C5H7ClO3S
S -0.2203 0.1933 -1.4075
C 1.2769 -1.8724 0.6321
Cl 1.0474 3.3949 -0.2114
O -1.6160 1.4692 0.4345
H -1.1983 3.6447 -0.8688
O 1.6516 -2.3480 -0.4075
H -0.0254 -0.4024 1.4605
H -0.1985 2.8514 -2.1274
C -0.8858 1.5630 -0.5220
H -0.6106 -2.0474 1.5434
H -0.8464 -2.0275 -1.0063
O 2.0596 -1.7910 1.7237
C -0.8881 -1.1361 -0.3851
C -0.4326 2.9028 -1.0683
H 2.9102 -2.1775 1.4799
C -0.1007 -1.3298 0.8957
H -1.9229 -0.8871 -0.1656

Harmonic vibrations (cm^-1): 26, 35, 54, 61, 91, 161, 202, 276, 306, 367, 484, 508, 521, 591, 619, 657, 682, 712, 783, 799, 926, 939, 971, 1064, 1081, 1160, 1203, 1214, 1249, 1291, 1319, 1332, 1432, 1446, 1467, 1477, 1738, 1817, 3053, 3090, 3098, 3119, 3154, 3175, 3770
Zero-point energy: 320 kJ/mol
Entropy at 298.15 K (vibrations below 60 cm^-1 counted as 60): 451.1 J/(mol K)
Rotational constants (GHz): 1.468, 0.535, 0.471

O=C(O)CCSC(=O)CS, C5H8O3S2:

18
C5H8O3S2
C 1.4694 0.2679 0.1567
S -2.6404 1.6896 2.9108
S 0.1884 -0.4618 1.1982
C 1.5501 -1.5411 -1.5726
H -2.6166 2.7085 2.0441
H -3.2084 0.3727 0.9646
C -2.3721 0.4071 1.6593
O 2.0621 -2.3129 -0.8048
C 1.3035 -0.0817 -1.3087
O 1.1477 -1.8981 -2.8070
H 2.4111 -0.1141 0.5434
H 0.3153 0.1935 -1.6721
H -2.3067 -0.5372 2.1958
H 1.3653 -2.8337 -2.9041
H 1.4222 1.3444 0.2990
C -1.1060 0.6907 0.8832
H 2.0230 0.4789 -1.9107
O -1.0079 1.6273 0.1248

Harmonic vibrations (cm^-1): 23, 40, 54, 54, 103, 146, 212, 246, 284, 312, 362, 488, 502, 521, 580, 619, 656, 693, 722, 740, 799, 822, 930, 967, 1007, 1066, 1082, 1158, 1202, 1206, 1250, 1287, 1318, 1332, 1430, 1445, 1465, 1468, 1729, 1817, 2707, 3052, 3076, 3089, 3120, 3140, 3153, 3771
Zero-point energy: 342 kJ/mol
Entropy at 298.15 K (vibrations below 60 cm^-1 counted as 60): 458.2 J/(mol K)
Rotational constants (GHz): 2.659, 0.394, 0.382